Heats of reaction (calculated, isolated molecules, 298.15 K, ±0.04 eV):

reaction: type, reaction enthalpy (eV), ΔG (eV)
COC(=O)COC(=O)c1cccc(C=O)c1 + chlorine (ClCl) → COC(=O)COC(=O)c1ccc(Cl)c(C=O)c1 + hydrogen chloride (Cl): chlorination of the aromatic ring, -1.169, -1.145
COC(=O)COC(=O)c1cccc(C=O)c1 + water (O) → methanol (CO) + O=Cc1cccc(C(=O)OCC(=O)O)c1: hydrolysis of the C(=O)-O bond, 0.230, 0.170
COC(=O)COC(=O)c1cccc(C=O)c1 + water (O) → COC(=O)COC(=O)c1cccc(C(O)O)c1: hydration of the carbonyl group, -0.161, 0.335
COC(=O)COC(=O)c1cccc(C=O)c1 + nitric acid (O[N+](=O)[O-]) → COC(=O)COC(=O)c1cccc(C=O)c1[N+](=O)[O-] + water (O): nitration of the aromatic ring with nitric acid, -0.855, -0.790
COC(=O)COC(=O)c1cccc(C=O)c1 + methylamine (CN) → CN=Cc1cccc(C(=O)OCC(=O)OC)c1 + water (O): imine formation with methylamine, -0.227, -0.172
COC(=O)COC(=O)c1cccc(C=O)c1 + chlorine (ClCl) → COC(=O)C(Cl)OC(=O)c1cccc(C=O)c1 + hydrogen chloride (Cl): chlorination of a saturated carbon, -1.079, -1.054
COC(=O)COC(=O)c1cccc(C=O)c1 + hydrogen cyanide (C#N) → COC(=O)COC(=O)c1cccc(C(O)C#N)c1: addition of hydrogen cyanide to the carbonyl group, -0.384, 0.097
COC(=O)COC(=O)c1cccc(C=O)c1 + methane (C) → COC(=O)c1cccc(C=O)c1 + methyl acetate (COC(C)=O): exchange of groups with methane, 0.067, -0.094
COC(=O)COC(=O)c1cccc(CO)c1 + water (O) → methanol (CO) + O=C(O)COC(=O)c1cccc(CO)c1: hydrolysis of the C(=O)-O bond, 0.226, 0.165
COC(=O)COC(=O)c1cccc(CO)c1 + chlorine (ClCl) → COC(=O)C(Cl)OC(=O)c1cccc(CO)c1 + hydrogen chloride (Cl): chlorination of a saturated carbon, -1.087, -1.062
COC(=O)COC(=O)c1cccc(CO)c1 → COC(=O)COC(=O)c1cccc(C=O)c1 + hydrogen ([H][H]): loss of hydrogen from the alcohol, 0.616, 0.254
COC(=O)COC(=O)c1cccc(CO)c1 + chlorine (ClCl) → COC(=O)COC(=O)c1ccc(Cl)c(CO)c1 + hydrogen chloride (Cl): chlorination of the aromatic ring, -1.271, -1.235
COC(=O)COC(=O)c1cccc(CO)c1 + water (O) → COC(=O)CO + O=C(O)c1cccc(CO)c1: hydrolysis of the C(=O)-O bond, 0.055, -0.051
COC(=O)COC(=O)c1cccc(CO)c1 + nitric acid (O[N+](=O)[O-]) → COC(=O)COC(=O)c1cc(CO)ccc1[N+](=O)[O-] + water (O): nitration of the aromatic ring with nitric acid, -1.038, -0.969
COC(=O)COC(=O)c1cccc(CO)c1 + nitric acid (O[N+](=O)[O-]) → COC(=O)COC(=O)c1cccc(CO)c1[N+](=O)[O-] + water (O): nitration of the aromatic ring with nitric acid, -1.053, -0.952
COC(=O)COC(=O)c1cccc(CO)c1 + methane (C) → COC(=O)COC=O + Cc1cccc(CO)c1: exchange of groups with methane, 0.450, 0.287
COC(=O)COC(=O)c1cccc(F)c1 + chlorine (ClCl) → O=C(COC(=O)c1cccc(F)c1)OCCl + hydrogen chloride (Cl): chlorination of a saturated carbon, -1.136, -1.103
COC(=O)COC(=O)c1cccc(F)c1 + water (O) → COC(=O)CO + O=C(O)c1cccc(F)c1: hydrolysis of the C(=O)-O bond, 0.055, -0.046
COC(=O)COC(=O)c1cccc(F)c1 + chlorine (ClCl) → COC(=O)COC(=O)c1cc(F)ccc1Cl + hydrogen chloride (Cl): chlorination of the aromatic ring, -1.009, -0.984
COC(=O)COC(=O)c1cccc(F)c1 + chlorine (ClCl) → COC(=O)COC(=O)c1cccc(F)c1Cl + hydrogen chloride (Cl): chlorination of the aromatic ring, -0.935, -0.909
COC(=O)COC(=O)c1cccc(F)c1 + methane (C) → COC(=O)COC=O + Cc1cccc(F)c1: exchange of groups with methane, 0.413, 0.259
COC(=O)COC(=O)c1cccc(F)c1 + methane (C) → CCOC(=O)c1cccc(F)c1 + methyl formate (COC=O): exchange of groups with methane, 0.239, 0.116
COC(=O)COC(=O)c1cccc(F)c1 + water (O) → methanol (CO) + O=C(O)COC(=O)c1cccc(F)c1: hydrolysis of the C(=O)-O bond, 0.227, 0.167
COC(=O)COC(=O)c1cccc(F)c1 + chlorine (ClCl) → COC(=O)C(Cl)OC(=O)c1cccc(F)c1 + hydrogen chloride (Cl): chlorination of a saturated carbon, -1.084, -1.059
COC(=O)COC(=O)c1cccc(N(C)C)c1 + chlorine (ClCl) → COC(=O)COC(=O)c1cccc(N(C)CCl)c1 + hydrogen chloride (Cl): chlorination of a saturated carbon, -1.422, -1.380
COC(=O)COC(=O)c1cccc(N(C)C)c1 + water (O) → CN(C)c1cccc(C(=O)OCC(=O)O)c1 + methanol (CO): hydrolysis of the C(=O)-O bond, 0.223, 0.162
COC(=O)COC(=O)c1cccc(N(C)C)c1 + water (O) → CN(C)c1cccc(C(=O)O)c1 + COC(=O)CO: hydrolysis of the C(=O)-O bond, 0.048, -0.060
COC(=O)COC(=O)c1cccc(N(C)C)c1 + nitric acid (O[N+](=O)[O-]) → COC(=O)COC(=O)c1cc(N(C)C)ccc1[N+](=O)[O-] + water (O): nitration of the aromatic ring with nitric acid, -1.156, -1.101
COC(=O)COC(=O)c1cccc(N(C)C)c1 + chlorine (ClCl) → COC(=O)COC(=O)c1ccc(Cl)c(N(C)C)c1 + hydrogen chloride (Cl): chlorination of the aromatic ring, -1.179, -1.125
COC(=O)COC(=O)c1cccc(N(C)C)c1 + chlorine (ClCl) → COC(=O)C(Cl)OC(=O)c1cccc(N(C)C)c1 + hydrogen chloride (Cl): chlorination of a saturated carbon, -1.100, -1.073
COC(=O)COC(=O)c1cccc(N(C)C)c1 + methane (C) → COC(=O)COC=O + Cc1cccc(N(C)C)c1: exchange of groups with methane, 0.477, 0.316
COC(=O)COC(=O)c1cccc(N(C)C)c1 + nitric acid (O[N+](=O)[O-]) → COC(=O)COC(=O)c1cccc(N(C)C)c1[N+](=O)[O-] + water (O): nitration of the aromatic ring with nitric acid, -0.890, -0.800
COC(=O)COC(=O)c1cccc(N)c1 + chlorine (ClCl) → COC(=O)COC(=O)c1ccc(Cl)c(N)c1 + hydrogen chloride (Cl): chlorination of the aromatic ring, -1.323, -1.288
COC(=O)COC(=O)c1cccc(N)c1 + water (O) → methanol (CO) + Nc1cccc(C(=O)OCC(=O)O)c1: hydrolysis of the C(=O)-O bond, 0.224, 0.165
COC(=O)COC(=O)c1cccc(N)c1 + methane (C) → COC(=O)COC=O + Cc1cccc(N)c1: exchange of groups with methane, 0.460, 0.306
COC(=O)COC(=O)c1cccc(N)c1 + chlorine (ClCl) → Nc1cccc(C(=O)OCC(=O)OCCl)c1 + hydrogen chloride (Cl): chlorination of a saturated carbon, -1.143, -1.109
COC(=O)COC(=O)c1cccc(N)c1 + chlorine (ClCl) → COC(=O)COC(=O)c1cc(N)cc(Cl)c1 + hydrogen chloride (Cl): chlorination of the aromatic ring, -1.267, -1.239
COC(=O)COC(=O)c1cccc(N)c1 + nitric acid (O[N+](=O)[O-]) → COC(=O)COC(=O)c1ccc([N+](=O)[O-])c(N)c1 + water (O): nitration of the aromatic ring with nitric acid, -1.354, -1.279
COC(=O)COC(=O)c1cccc(N)c1 + chlorine (ClCl) → COC(=O)C(Cl)OC(=O)c1cccc(N)c1 + hydrogen chloride (Cl): chlorination of a saturated carbon, -1.096, -1.069
COC(=O)COC(=O)c1cccc(N)c1 + methane (C) → COC(=O)c1cccc(N)c1 + methyl acetate (COC(C)=O): exchange of groups with methane, 0.066, -0.090
COC(=O)COC(=O)c1cccc(OC)c1 + chlorine (ClCl) → COC(=O)COC(=O)c1cc(OC)ccc1Cl + hydrogen chloride (Cl): chlorination of the aromatic ring, -1.047, -1.021
COC(=O)COC(=O)c1cccc(OC)c1 + methane (C) → CCOC(=O)c1cccc(OC)c1 + methyl formate (COC=O): exchange of groups with methane, 0.231, 0.111
COC(=O)COC(=O)c1cccc(OC)c1 + nitric acid (O[N+](=O)[O-]) → COC(=O)COC(=O)c1cc(OC)ccc1[N+](=O)[O-] + water (O): nitration of the aromatic ring with nitric acid, -1.101, -1.027
COC(=O)COC(=O)c1cccc(OC)c1 + water (O) → COC(=O)CO + COc1cccc(C(=O)O)c1: hydrolysis of the C(=O)-O bond, 0.036, -0.066
COC(=O)COC(=O)c1cccc(OC)c1 + water (O) → methanol (CO) + COc1cccc(C(=O)OCC(=O)O)c1: hydrolysis of the C(=O)-O bond, 0.211, 0.152
COC(=O)COC(=O)c1cccc(OC)c1 + nitric acid (O[N+](=O)[O-]) → COC(=O)COC(=O)c1cc(OC)cc([N+](=O)[O-])c1 + water (O): nitration of the aromatic ring with nitric acid, -1.292, -1.223
COC(=O)COC(=O)c1cccc(OC)c1 + chlorine (ClCl) → COC(=O)COC(=O)c1cccc(OC)c1Cl + hydrogen chloride (Cl): chlorination of the aromatic ring, -0.952, -0.928
COC(=O)COC(=O)c1cccc(OC)c1 + methane (C) → COC(=O)COC=O + COc1cccc(C)c1: exchange of groups with methane, 0.451, 0.293